**Conformers, calculated (isolated molecules, atoms numbered as in the SMILES, hydrogens last, from a machine-learned potential, ±0.1 kcal/mol)**

O=C(CO)c1cccc(C2CC2)c1:

conformer: shape | energy above the lowest (kcal/mol)
1: O1-C2-C3-O4 0°; C2-C3-O4-H16 0°; O1-C2-C5-C6 -180°; C8-C9-C10-C11 -144°; hydrogen bond O4-H···O1 1.99 Å | 0.00
2: O1-C2-C3-O4 0°; C2-C3-O4-H16 0°; O1-C2-C5-C6 -180°; C8-C9-C10-C11 36°; hydrogen bond O4-H···O1 1.98 Å | 0.19
3: O1-C2-C3-O4 0°; C2-C3-O4-H16 0°; O1-C2-C5-C6 179°; C8-C9-C10-C11 -148°; hydrogen bond O4-H···O1 1.98 Å | 1.18
4: O1-C2-C3-O4 -1°; C2-C3-O4-H16 1°; O1-C2-C5-C6 1°; C8-C9-C10-C11 126°; hydrogen bond O4-H···O1 1.98 Å | 1.22
5: O1-C2-C3-O4 0°; C2-C3-O4-H16 0°; O1-C2-C5-C6 -180°; C8-C9-C10-C11 -127°; hydrogen bond O4-H···O1 1.98 Å | 1.26

C=CCC(=O)OC(=O)CN:

1: C1-C2-C3-C4 -119°; C2-C3-C4-O5 -132°; C3-C4-O6-C7 48°; C4-O6-C7-O8 16°; O6-C7-C9-N10 -175° | 0.00
2: C1-C2-C3-C4 126°; C2-C3-C4-O5 26°; C3-C4-O6-C7 -42°; C4-O6-C7-O8 -10°; O6-C7-C9-N10 178° | 0.93
3: C1-C2-C3-C4 115°; C2-C3-C4-O5 -120°; C3-C4-O6-C7 -170°; C4-O6-C7-O8 -149°; O6-C7-C9-N10 161° | 1.06
4: C1-C2-C3-C4 114°; C2-C3-C4-O5 -118°; C3-C4-O6-C7 -168°; C4-O6-C7-O8 -146°; O6-C7-C9-N10 162° | 1.07
5: C1-C2-C3-C4 -129°; C2-C3-C4-O5 -12°; C3-C4-O6-C7 -175°; C4-O6-C7-O8 -151°; O6-C7-C9-N10 161° | 1.09

OC/C(=C/Cl)C1CC1:

1: H9-O1-C2-C3 62°; O1-C2-C3-C4 -119°; C2-C3-C6-C7 9° | 0.00
2: H9-O1-C2-C3 46°; O1-C2-C3-C4 102°; C2-C3-C6-C7 6° | 0.88
3: H9-O1-C2-C3 68°; O1-C2-C3-C4 6°; C2-C3-C6-C7 -57° | 1.59
4: H9-O1-C2-C3 58°; O1-C2-C3-C4 -120°; C2-C3-C6-C7 -144° | 1.79
5: H9-O1-C2-C3 -178°; O1-C2-C3-C4 2°; C2-C3-C6-C7 -57° | 1.91

C=C[C@H](CC(=O)O)S/C=C/C(F)(F)F:

1: C1-C2-C3-C4 8°; C2-C3-C4-C5 167°; C3-C4-C5-O6 -26°; C4-C5-O7-H21 178°; C2-C3-S8-C9 59° | 0.00
2: C1-C2-C3-C4 -121°; C2-C3-C4-C5 72°; C3-C4-C5-O6 25°; C4-C5-O7-H21 -177°; C2-C3-S8-C9 -60° | 0.11
3: C1-C2-C3-C4 10°; C2-C3-C4-C5 63°; C3-C4-C5-O6 -132°; C4-C5-O7-H21 179°; C2-C3-S8-C9 61° | 0.53
4: C1-C2-C3-C4 -125°; C2-C3-C4-C5 165°; C3-C4-C5-O6 -29°; C4-C5-O7-H21 177°; C2-C3-S8-C9 -64° | 0.65
5: C1-C2-C3-C4 9°; C2-C3-C4-C5 64°; C3-C4-C5-O6 -131°; C4-C5-O7-H21 179°; C2-C3-S8-C9 -162° | 1.49

C=C[C@H](CC(=O)O)S/C=C\C(F)(F)F:

1: C1-C2-C3-C4 7°; C2-C3-C4-C5 169°; C3-C4-C5-O6 -33°; C4-C5-O7-H21 178°; C2-C3-S8-C9 58° | 0.00
2: C1-C2-C3-C4 -124°; C2-C3-C4-C5 164°; C3-C4-C5-O6 -28°; C4-C5-O7-H21 177°; C2-C3-S8-C9 -67° | 0.26
3: C1-C2-C3-C4 -117°; C2-C3-C4-C5 169°; C3-C4-C5-O6 -26°; C4-C5-O7-H21 178°; C2-C3-S8-C9 -143° | 1.20
4: C1-C2-C3-C4 -118°; C2-C3-C4-C5 170°; C3-C4-C5-O6 -25°; C4-C5-O7-H21 178°; C2-C3-S8-C9 -137° | 1.22
5: C1-C2-C3-C4 -113°; C2-C3-C4-C5 71°; C3-C4-C5-O6 35°; C4-C5-O7-H21 -178°; C2-C3-S8-C9 -168° | 1.25

CC(=O)O[C@H]1C[C@@H](N(C)C)OC1=O:

1: C1-C2-O4-C5 -175°; C2-O4-C5-C6 -69°; C6-C7-N8-C9 -167° | 0.00
2: C1-C2-O4-C5 178°; C2-O4-C5-C6 84°; C6-C7-N8-C9 62° | 0.38
3: C1-C2-O4-C5 172°; C2-O4-C5-C6 152°; C6-C7-N8-C9 62° | 0.39
4: C1-C2-O4-C5 178°; C2-O4-C5-C6 82°; C6-C7-N8-C9 -60° | 2.61
5: C1-C2-O4-C5 174°; C2-O4-C5-C6 151°; C6-C7-N8-C9 179° | 2.86